# Reaction thermochemistry (calculated, gas phase, 298.15 K, ±0.04 eV)

reaction: type, ΔH (eV)
- CC(=O)NCC(C#N)C(=O)O + CN (methylamine) = CNC(=O)C(C#N)CNC(C)=O + O (water): condensation of the acid with methylamine, -0.427
- CC(=O)NCC(C#N)C(=O)O + O (water) = CC(=O)O (acetic acid) + N#CC(CN)C(=O)O: hydrolysis of the C(=O)-N bond, 0.225
- CC(=O)NCC(C(=O)O)c1ccc(C#N)cc1 + ClCl (chlorine) = N#Cc1ccc(C(CNC(=O)CCl)C(=O)O)cc1 + Cl (hydrogen chloride): chlorination of a saturated carbon, -1.149
- CC(=O)NCC(C(=O)O)c1ccc(C#N)cc1 + CN (methylamine) = CNC(=O)C(CNC(C)=O)c1ccc(C#N)cc1 + O (water): condensation of the acid with methylamine, -0.377
- CC(=O)NCC(C(=O)O)c1ccc(F)cc1 + CN (methylamine) = CNC(=O)C(CNC(C)=O)c1ccc(F)cc1 + O (water): condensation of the acid with methylamine, -0.372
- CC(=O)NCC(C(=O)O)c1ccc(F)cc1 + CO (methanol) = COC(=O)C(CNC(C)=O)c1ccc(F)cc1 + O (water): esterification with methanol, -0.232